Distorted molecules: computed positions (Å) and forces (eV/Å, ±0.009); atoms in the order of the SMILES, hydrogens last

CO[P@@](=O)(O)OCCl:

Energy above the relaxed shape: 3.616 eV

14
positions, forces
C -1.112 1.900 -0.172 -4.715 4.041 -3.614
O -1.645 0.629 -0.139 -0.962 -2.075 -0.244
P -0.627 -0.416 0.272 6.521 0.724 10.308
O 0.207 -0.009 1.753 -3.110 -1.278 -6.443
O -1.407 -1.690 0.662 -0.364 -2.296 -0.666
O 0.469 -0.539 -0.845 0.897 -1.181 0.139
C 1.882 -0.951 -0.411 -2.909 -1.268 -2.087
Cl 2.060 -2.673 0.035 -0.401 1.087 0.261
H -2.268 2.466 -0.436 3.717 -0.732 0.342
H -0.844 2.387 0.724 0.865 -0.403 1.122
H -0.449 1.998 -1.063 -0.317 0.262 1.023
H -0.902 -2.437 1.122 -0.748 2.057 -0.995
H 2.223 -0.230 0.237 0.529 0.947 2.115
H 2.322 -0.889 -1.354 0.999 0.115 -1.260

Bond to hydrogen, length, relaxed length, force on H away from its neighbour:
C1–H9 1.314 1.083 -3.654
C1–H10 1.054 1.088 0.987
C1–H11 1.115 1.087 -0.983
O5–H12 1.012 0.963 -2.343
C7–H13 1.028 1.083 2.174
C7–H14 1.042 1.083 1.568

CC(=O)OC/N=C/N:

Energy above the relaxed shape: 0.384 eV

16
positions, forces
C -0.730 2.034 -1.805 -0.316 2.213 0.204
C -0.800 1.033 -0.725 0.586 -2.713 -3.573
O -0.955 1.185 0.419 -0.418 0.679 3.071
O -0.652 -0.230 -1.321 0.045 0.578 1.030
C -0.561 -1.336 -0.365 -0.017 2.854 1.208
N 0.750 -1.398 0.211 -0.120 0.749 2.473
C 0.775 -1.063 1.491 1.230 -1.270 -3.203
N 1.943 -1.149 2.187 -0.982 -0.224 -0.379
H 0.264 2.050 -2.269 -0.423 -0.096 0.110
H -0.960 3.032 -1.350 0.467 -0.770 -0.401
H -1.507 1.882 -2.551 0.223 -0.366 -0.086
H -1.363 -1.165 0.381 0.321 -0.318 -0.313
H -0.725 -2.159 -0.949 -0.548 -2.087 -1.340
H -0.092 -0.777 2.029 -0.769 0.314 0.573
H 2.770 -1.229 1.640 0.429 -0.027 -0.236
H 1.983 -0.614 3.011 0.292 0.482 0.859

Bond to hydrogen, length, relaxed length, force on H away from its neighbour:
C1–H9 1.097 1.088 -0.431
C1–H10 1.121 1.084 -0.944
C1–H11 1.088 1.086 -0.049
C5–H12 1.109 1.094 -0.492
C5–H13 1.022 1.086 2.533
C7–H14 1.060 1.090 1.005
N8–H15 0.995 1.006 0.489
N8–H16 0.983 1.002 0.994

O=C1OC[C@@H](CO)[C@@H]1CCO:

Energy above the relaxed shape: 0.461 eV

23
positions, forces
O -2.651 -1.544 -1.141 4.090 5.287 0.259
C -1.844 -0.504 -1.088 -3.687 -4.193 -0.535
O -2.040 0.610 -1.831 -0.198 -0.832 0.313
C -0.972 1.548 -1.587 0.133 0.068 0.067
C 0.174 0.712 -1.037 -0.013 0.030 -0.080
C 1.214 1.510 -0.263 -0.018 -0.021 0.043
O 0.714 2.012 0.959 -0.003 0.010 -0.040
C -0.604 -0.323 -0.233 -0.235 -0.281 -0.037
C 0.093 -1.628 0.138 0.015 -0.045 0.003
C 0.371 -1.741 1.619 0.006 -0.033 -0.003
O 1.187 -0.633 2.018 -0.007 0.026 -0.033
H -1.306 2.282 -0.852 -0.017 -0.031 -0.020
H -0.750 2.041 -2.529 -0.027 -0.023 -0.003
H 0.674 0.207 -1.870 -0.009 0.000 0.002
H 2.093 0.885 -0.088 -0.011 0.002 -0.001
H 1.530 2.368 -0.857 -0.001 -0.005 -0.009
H 0.766 1.278 1.581 0.008 -0.016 0.023
H -0.967 0.176 0.673 -0.020 0.003 0.012
H 1.030 -1.720 -0.414 -0.008 0.008 0.010
H -0.548 -2.463 -0.149 0.004 0.028 0.000
H 0.888 -2.679 1.833 -0.014 0.026 -0.009
H -0.570 -1.728 2.175 0.001 -0.001 -0.006
H 1.440 -0.756 2.933 0.012 -0.006 0.042

Bond to hydrogen, length, relaxed length, force on H away from its neighbour:
C4–H12 1.091 1.091 -0.029
C4–H13 1.086 1.086 -0.013
C5–H14 1.095 1.095 -0.006
C6–H15 1.093 1.093 -0.010
C6–H16 1.090 1.090 0.001
O7–H17 0.964 0.964 0.027
C8–H18 1.096 1.096 0.018
C9–H19 1.091 1.091 -0.013
C9–H20 1.091 1.091 -0.024
C10–H21 1.092 1.092 -0.031
C10–H22 1.093 1.093 -0.004
O11–H23 0.957 0.957 0.044

N#CN(C(=O)O)C(F)(F)F:

Energy above the relaxed shape: 0.491 eV

11
positions, forces
N -2.633 -0.756 -0.280 0.017 0.002 0.001
C -1.543 -0.388 -0.150 -0.025 0.068 0.014
N -0.274 0.043 0.004 -0.733 0.183 -0.002
C 0.826 -0.820 -0.148 -9.521 -3.031 -1.083
O 1.867 -0.494 -0.029 10.860 3.467 1.249
O 0.397 -2.044 -0.445 -0.495 -0.620 -0.164
C -0.027 1.430 0.319 -0.158 -0.193 -0.019
F -1.190 2.047 0.411 0.015 0.038 0.007
F 0.693 2.007 -0.625 0.059 0.036 -0.024
F 0.614 1.546 1.467 0.048 0.020 0.019
H 1.180 -2.600 -0.536 -0.067 0.030 0.002

Bond to hydrogen, length, relaxed length, force on H away from its neighbour:
O6–H11 0.965 0.965 -0.072

OC(O)(Br)COC(F)(F)F:

Energy above the relaxed shape: 0.796 eV

14
positions, forces
O 1.139 0.624 2.126 1.007 -1.664 -1.175
C 0.103 0.585 1.242 -0.180 1.932 3.617
O -0.202 1.856 0.921 -0.587 0.833 -0.456
Br -1.544 -0.208 2.231 0.488 0.035 -0.501
C 0.500 -0.235 0.142 -3.667 -4.394 -2.165
O -0.599 -0.091 -0.845 -0.124 -1.020 -1.543
C -0.477 -0.865 -2.056 0.951 3.154 2.501
F -1.560 -0.655 -2.771 0.666 0.016 0.110
F 0.652 -0.470 -2.687 -0.860 0.110 -0.376
F -0.313 -2.108 -1.800 -0.276 -1.980 0.264
H 1.053 1.166 2.889 -0.867 0.816 0.588
H -0.954 1.857 0.320 0.021 -0.005 -0.080
H 1.323 0.054 -0.364 3.044 1.210 -0.918
H 0.513 -1.322 0.395 0.383 0.958 0.135

Bond to hydrogen, length, relaxed length, force on H away from its neighbour:
O1–H11 0.940 0.963 1.027
O3–H12 0.963 0.964 0.034
C5–H13 1.008 1.089 3.292
C5–H14 1.116 1.087 -0.898

C[C@@H]1COC(=O)[C@@H]1N:

Energy above the relaxed shape: 1.755 eV

17
positions, forces
C -0.519 1.564 0.097 -5.719 -0.161 -4.380
C -0.870 0.045 -0.333 7.923 3.120 4.723
C -1.253 -0.673 0.857 -2.927 -3.356 1.022
O -0.128 -1.021 1.626 2.141 0.465 -0.309
C 0.984 -0.952 0.825 2.458 -2.102 1.009
O 2.121 -1.266 1.225 -3.204 1.308 -1.027
C 0.550 -0.676 -0.614 0.092 4.859 1.065
N 1.539 0.144 -1.459 -2.316 -3.930 -0.091
H -0.191 2.142 -0.798 -0.001 -0.447 0.741
H 0.095 1.679 0.875 2.474 0.088 2.962
H -1.571 2.037 0.377 2.150 -0.774 -0.377
H -1.423 -0.023 -1.105 -4.186 -0.260 -5.183
H -1.721 -1.684 0.533 0.323 1.459 0.601
H -1.928 -0.187 1.568 -0.100 0.075 -0.489
H 0.315 -1.548 -1.068 -0.264 -2.961 -1.551
H 2.322 -0.509 -1.559 0.023 0.899 0.133
H 1.752 0.906 -0.905 1.135 1.721 1.150

Bond to hydrogen, length, relaxed length, force on H away from its neighbour:
C1–H9 1.115 1.088 -0.827
C1–H10 0.998 1.092 3.842
C1–H11 1.187 1.089 -2.303
C2–H12 0.952 1.088 6.653
C3–H13 1.160 1.090 -1.569
C3–H14 1.094 1.087 -0.223
C7–H15 1.011 1.094 3.312
N8–H16 1.024 1.012 -0.568
N8–H17 0.966 1.012 2.268